Deprotonation enthalpy by substituent (calculated, gas phase, 298.15 K, ±0.4 kcal/mol)

substituent: molecule; product; deprotonation enthalpy (kcal/mol)
- fluoro: [N-]=[N+]=NCC(=O)CF; [N-]=[N+]=N[CH-]C(=O)CF; 345.1
- benzyl: [N-]=[N+]=NCC(=O)CCc1ccccc1; [N-]=[N+]=N[CH-]C(=O)CCc1ccccc1; 348.4
- ethyl: CCCC(=O)CN=[N+]=[N-]; CCCC(=O)[CH-]N=[N+]=[N-]; 351.0
- cyclopropyl: [N-]=[N+]=NCC(=O)CC1CC1; [N-]=[N+]=N[CH-]C(=O)CC1CC1; 351.3
- H: CC(=O)CN=[N+]=[N-]; CC(=O)[CH-]N=[N+]=[N-]; 352.3

- methylsulfonyl: CS(=O)(=O)CS; CS(=O)(=O)[CH-]S; 356.0
- acetyl: CC(=O)CS; CC(=O)[CH-]S; 356.2
- cyano: N#CCS; N#C[CH-]S; 357.0
- methoxycarbonyl: COC(=O)CS; COC(=O)[CH-]S; 359.7
- methylsulfinyl: CS(=O)CS; CS(=O)[CH-]S; 362.8